## Tautomers (computed, isolated molecules, 298.15 K, ±0.5 kcal/mol)

tautomer A	tautomer B	ΔH (A to B) (kcal/mol)	ΔG (A to B) (kcal/mol)
CCCN(C)C(O)=CC(C)(C)C	CCCN(C)C(=O)CC(C)(C)C	-25.3	-25.3
CCCN(C)C(=O)C=C(C)O	CCCN(C)C(=O)CC(C)=O	1.9	1.8
C=C(O)CC(=O)N(C)CCC	CCCN(C)C(=O)CC(C)=O	-10.0	-10.1
C=C(O)C=C(O)N(C)CCC	CCCN(C)C(=O)CC(C)=O	-27.9	-28.6
CCCN(C)C(O)=CC(C)=O	CCCN(C)C(=O)CC(C)=O	-1.5	-1.9
CCCN(C)C(O)=CC(C)C	CCCN(C)C(=O)CC(C)C	-24.5	-24.7
CCCN(C)C(=O)C=C(N)O	CCCN(C)C(=O)CC(N)=O	-7.7	-8.4
CCCN(C)C(=O)CC(=N)O	CCCN(C)C(=O)CC(N)=O	-12.0	-12.6
CCCN(C)C(O)=CC(=N)O	CCCN(C)C(=O)CC(N)=O	-22.8	-23.2
CCCN(C)C(O)=CC(N)=O	CCCN(C)C(=O)CC(N)=O	-7.0	-8.2
CCCN(C)C(O)=CC1CC1	CCCN(C)C(=O)CC1CC1	-21.2	-21.4
CCCN(C)C(=O)C=CO	CCCN(C)C(=O)CC=O	3.7	3.3
CCCN(C)C(O)=CC=O	CCCN(C)C(=O)CC=O	0.1	-1.0
CCCN(C)C(O)=CCN	CCCN(C)C(=O)CCN	-20.5	-20.8
CCCN(C)C(O)=CCO	CCCN(C)C(=O)CCO	-23.3	-24.3